## Computed isomers (isolated molecules, 298.15 K)

### C17H28FNO (±1.3 kJ/mol)

isomer	relative enthalpy (kJ/mol)
C[C@H]([C@H]1CCC[C@H]2CCC[C@@H]2C1)[C@H]1CN[C@@H]2O[C@H](F)[C@H]12	0.0
C[C@H]([C@H]1CCC[C@@H]2CCC[C@H]2C1)[C@H]1CN[C@@H]2O[C@H](F)[C@@H]12	161.2
C[C@H]([C@H]1CCC[C@@H]2CCC[C@H]2C1)[C@@H]1CN[C@H]2O[C@H](F)[C@H]12	168.1

### C10H9FO2S (±1 kJ/mol)

isomer	relative enthalpy (kJ/mol)
O=C(/C=C(\O)c1ccc(F)cc1)CS	0.0
O=C(/C=C(/O)c1ccc(F)cc1)CS	55.1

### C16H18ClN5O (±4 kJ/mol)

isomer	relative enthalpy (kJ/mol)
CN(C)c1c2c(cc(Cl)c1NC(=O)Nc1ccccn1)NCC2	0.0
COc1nc2[nH]c(CCCc3ccccc3)nc2c(Cl)c1NN	85.3
N#C[C@H]1CCC[C@H](Cl)C[C@H]1NCc1nnc2ncccc2c1O	130.4

### C10H19NO2 (±1 kJ/mol)

isomer	relative enthalpy (kJ/mol)
C1CCO[C@H](O[C@H]2CCNC2)CC1	0.0
C1CCO[C@H](O[C@@H]2CCNC2)CC1	0.8

### C7H10O3S (±2 kJ/mol)

isomer	relative enthalpy (kJ/mol)
CS(=O)(=O)CCc1ccco1	0.0
C=C(/C=C/S(C)(=O)=O)C(C)=O	58.1
CC(=O)CCC(=C=O)[S@](C)=O	79.9
C=C[C@H](OC(=O)CS)[C@@H]1CO1	93.6
CS(=O)(=O)C(=C=O)CC1CC1	117.3
CC#C[C@H](O)C(=O)C[S@@](C)=O	169.6

### C9H13NO3 (±1 kJ/mol)

isomer	relative enthalpy (kJ/mol)
O=C1CC[C@H]([N+](=O)[O-])C[C@H]1C1CC1	0.0
O=C1CC[C@H]([N+](=O)[O-])C[C@@H]1C1CC1	2.1